Electron affinities of radicals, computed (gas phase, 298.15 K, ±1.9 kJ/mol)

radical,anion,electron affinity (kJ/mol)
CC(C)(C)CC([NH])=N,CC(C)(C)CC(=N)[NH-],208
CN(C)CC([NH])=N,CN(C)CC(=N)[NH-],200
COC(=O)[CH]C(=N)N,COC(=O)[CH-]C(=N)N,219
COC(=O)CC([NH])=N,COC(=O)CC(=N)[NH-],225
COCC([NH])=N,COCC(=N)[NH-],206
COc1ccc(CC([NH])=N)cc1,COc1ccc(CC(=N)[NH-])cc1,214
[CH2]S(=O)(=O)CC(=N)N,[CH2-]S(=O)(=O)CC(=N)N,255
CS(=O)(=O)[CH]C(=N)N,CS(=O)(=O)[CH-]C(=N)N,266
CS(=O)(=O)CC([NH])=N,CS(=O)(=O)CC(=N)[NH-],267